# Geometry, calculated (gas phase, Å, at the energy minimum)

## Clc1csnn1, C2HClN2S

Rotational constants (GHz): 7.870, 1.584, 1.319

7
Clc1csnn1
S -0.7178 -1.6177 0.0565
N -1.0537 -0.6893 -1.3052
N -0.4867 0.4641 -1.2455
H 0.7287 -0.4998 1.7071
Cl 1.0622 2.1164 0.1357
C 0.2368 0.6437 -0.1062
C 0.2306 -0.4174 0.7576

## O=S(=O)(Nc1ccnnc1)c1cc2c(c3ccccc13)CCS2, C16H13N3O2S2

Rotational constants (GHz): 0.278, 0.201, 0.175

36
O=S(=O)(Nc1ccnnc1)c1cc2c(c3ccccc13)CCS2
C -2.0628 0.7171 0.0803
N 2.6248 1.5553 0.1178
H 3.2022 0.8494 0.5530
S 1.4984 2.1429 1.1845
H 1.0672 3.0284 -1.6115
C -0.8624 -1.1890 0.9712
H -5.0495 -0.6091 -1.0614
C 2.8882 0.2064 -1.8691
H 0.3905 -4.1721 2.0356
C -3.2135 -1.3826 -0.1410
H -1.5995 -3.2191 0.9644
C 1.3550 -0.9236 1.9632
N 2.6854 -0.0995 -3.1416
N 1.8948 0.6719 -3.8894
H 2.1592 -0.2905 2.3058
C 1.4059 -2.2729 2.2105
C -0.9826 1.5673 0.3790
H 3.5322 -0.4747 -1.3251
C 0.3372 -3.1111 1.8381
S -3.5348 1.2282 -0.7250
H -4.8574 -0.2126 0.6568
O 2.1042 1.9798 2.4628
C -4.3328 -0.3507 -0.2872
C -2.0091 -0.6292 0.3551
H 0.7204 2.3317 -3.9895
C 1.3441 1.7451 -3.3295
H 2.2683 -2.6918 2.7088
H -1.0165 2.6195 0.1382
C 1.5253 2.1348 -2.0050
H -2.9769 -1.8335 -1.1093
C -0.7747 -2.5779 1.2404
C 0.1331 1.0429 0.9846
C 0.2324 -0.3442 1.3194
C 2.3301 1.3217 -1.2322
O 1.0933 3.4237 0.7154
H -3.5196 -2.1821 0.5322